Reaction thermochemistry, calculated (gas phase, 298.15 K, from a machine-learned potential, ±0.5 kcal/mol)

reaction,reaction enthalpy (kcal/mol),Gibbs energy of reaction (kcal/mol)
CSC=CCl + [H][H] = CSCCCl,-28.9,-20.4
CSC=CCl + OO = CS(=O)C=CCl + O,-49.3,-47.6
CSC=CN + O = CSCC(N)O,-10.2,1.2
CSC=CN + Br = CSC(Br)CN,-10.1,0.7
CSC=CN(C)C + Br = CSCC(Br)N(C)C,-18.4,-7.0
CSC=CN(C)C + Cl = CSCC(Cl)N(C)C,-15.1,-3.6
C[Si](C)(C)C=CCO + O = C[Si](C)(C)C(O)CCO,-6.6,5.1
C[Si](C)(C)C=CCO = C[Si](C)(C)C=CC=O + [H][H],14.9,6.2
C[Si](C)(C)C=CCl + O = C[Si](C)(C)C(O)CCl,-7.1,4.0
C[Si](C)(C)C=CCl + ClCl = C[Si](C)(C=CCl)CCl + Cl,-25.8,-25.5
C[Si](C)(C)C=CN + Br = C[Si](C)(C)CC(N)Br,-16.1,-5.2
C[Si](C)(C)C=CN + Cl = C[Si](C)(C)C(Cl)CN,-7.3,3.6